# Enthalpies of homolysis of COCC=CCCl (computed, gas phase, 298.15 K, from a machine-learned potential, ±1.8 kJ/mol)

bond: radicals formed | enthalpy of homolysis (kJ/mol)
- C-Cl: [CH2]C=CCOC + chlorine atom ([Cl]) | 291.6
- C-O: methoxy radical (C[O]) + [CH2]C=CCCl | 292.9
- C-H: CO[CH]C=CCCl + hydrogen atom ([H]) | 333.9
- C-O: methyl radical ([CH3]) + [O]CC=CCCl | 352.0
- C-H: COCC=C[CH]Cl + hydrogen atom ([H]) | 352.5
- C-H: [CH2]OCC=CCCl + hydrogen atom ([H]) | 403.4
- C-C: [CH2]OC + [CH]=CCCl | 409.4
- C-C: [CH]=CCOC + [CH2]Cl | 416.6
- C-H: COCC=[C]CCl + hydrogen atom ([H]) | 455.1
- C-H: COC[C]=CCCl + hydrogen atom ([H]) | 458.5